## Heats of reaction (computed, gas phase, 298.15 K, machine-learned potential, ±4 kJ/mol)

reaction: heat of reaction (kJ/mol); Gibbs energy of reaction (kJ/mol)
CC + CC(C)c1c[nH]c(-c2ccccc2)n1 = CC(C)(C)c1c[nH]c(-c2ccccc2)n1 + C: -23; -17
CC(C)(C)c1c[nH]c(-c2cccc(Cl)c2)n1 + Cl = CC(C)(C)c1c[nH]c(-c2ccccc2)n1 + ClCl: 123; 120
CC(C)(C)c1c[nH]c(-c2ccc(Cl)cc2)n1 + Cl = CC(C)(C)c1c[nH]c(-c2ccccc2)n1 + ClCl: 123; 121
CC(C)(CCl)c1c[nH]c(-c2ccccc2)n1 + Cl = CC(C)(C)c1c[nH]c(-c2ccccc2)n1 + ClCl: 122; 120